Conformers of NC[N@@]1C[C@@H]1c1ccccc1, calculated (gas phase, atoms numbered as in the SMILES, hydrogens last, from a machine-learned potential, ±0.4 kJ/mol)

conformer  shape                                                  ΔE (kJ/mol)
1          H12-N1-C2-N3 63°; N1-C2-N3-C4 -156°; C4-C5-C6-C7 128°  0.00
2          H12-N1-C2-N3 56°; N1-C2-N3-C4 89°; C4-C5-C6-C7 -52°    0.72
3          H12-N1-C2-N3 63°; N1-C2-N3-C4 84°; C4-C5-C6-C7 -51°    8.02
4          H12-N1-C2-N3 -66°; N1-C2-N3-C4 -153°; C4-C5-C6-C7 57°  13.86